# Electron affinities of radicals (computed, gas phase, 298.15 K, machine-learned potential, ±0.6 kcal/mol)

| radical | anion | electron affinity (kcal/mol) |
| --- | --- | --- |
| [CH2]C(=O)OCNC(=O)C(N)C#N | [CH2-]C(=O)OCNC(=O)C(N)C#N | 56.9 |
| CC(=O)OC[N]C(=O)C(N)C#N | CC(=O)OC[N-]C(=O)C(N)C#N | 87.7 |
| CC(=O)OCNC(=O)[C](N)C#N | CC(=O)OCNC(=O)[C-](N)C#N | 48.2 |
| CC(=O)OCNC(=O)C([NH])C#N | CC(=O)OCNC(=O)C([NH-])C#N | 56.7 |
| [CH2]C(=O)OCNC(=O)C(N)C(F)(F)F | [CH2-]C(=O)OCNC(=O)C(N)C(F)(F)F | 54.6 |
| CC(=O)OC[N]C(=O)C(N)C(F)(F)F | CC(=O)OC[N-]C(=O)C(N)C(F)(F)F | 84.1 |
| CC(=O)OCNC(=O)[C](N)C(F)(F)F | CC(=O)OCNC(=O)[C-](N)C(F)(F)F | 50.0 |
| CC(=O)OCNC(=O)C([NH])C(F)(F)F | CC(=O)OCNC(=O)C([NH-])C(F)(F)F | 52.7 |
| [CH2]C(=O)OCNC(=O)C(N)C(N)=O | [CH2-]C(=O)OCNC(=O)C(N)C(N)=O | 57.2 |
| CC(=O)OC[N]C(=O)C(N)C(N)=O | CC(=O)OC[N-]C(=O)C(N)C(N)=O | 84.8 |
| CC(=O)OCNC(=O)[C](N)C(N)=O | CC(=O)OCNC(=O)[C-](N)C(N)=O | 48.5 |
| CC(=O)OCNC(=O)C(N)C([NH])=O | CC(=O)OCNC(=O)C(N)C([NH-])=O | 84.1 |
| [CH2]C(=O)OCNC(=O)C(N)CN | [CH2-]C(=O)OCNC(=O)C(N)CN | 50.4 |
| CC(=O)OC[N]C(=O)C(N)CN | CC(=O)OC[N-]C(=O)C(N)CN | 77.9 |
| CC(=O)OCNC(=O)[C](N)CN | CC(=O)OCNC(=O)[C-](N)CN | 29.9 |
| [CH2]C(=O)OCNC(=O)C(N)Cl | [CH2-]C(=O)OCNC(=O)C(N)Cl | 54.4 |
| CC(=O)OC[N]C(=O)C(N)Cl | CC(=O)OC[N-]C(=O)C(N)Cl | 81.1 |
| CC(=O)OCNC(=O)[C](N)Cl | CC(=O)OCNC(=O)[C-](N)Cl | 34.3 |
| [CH2]C(=O)OCNC(=O)C(N)F | [CH2-]C(=O)OCNC(=O)C(N)F | 52.5 |
| CC(=O)OC[N]C(=O)C(N)F | CC(=O)OC[N-]C(=O)C(N)F | 74.7 |
| CC(=O)OCNC(=O)[C](N)F | CC(=O)OCNC(=O)[C-](N)F | 30.2 |
| [CH2]C(=O)OCNC(=O)C(N)N | [CH2-]C(=O)OCNC(=O)C(N)N | 52.2 |
| CC(=O)OC[N]C(=O)C(N)N | CC(=O)OC[N-]C(=O)C(N)N | 76.7 |
| CC(=O)OCNC(=O)[C](N)N | CC(=O)OCNC(=O)[C-](N)N | 23.4 |
| CC(=O)OCNC(=O)C([NH])N | CC(=O)OCNC(=O)C([NH-])N | 41.6 |
| [CH2]C(=O)OCNC(=O)C(N)N(C)C | [CH2-]C(=O)OCNC(=O)C(N)N(C)C | 53.2 |
| CC(=O)OC[N]C(=O)C(N)N(C)C | CC(=O)OC[N-]C(=O)C(N)N(C)C | 75.8 |
| CC(=O)OCNC(=O)[C](N)N(C)C | CC(=O)OCNC(=O)[C-](N)N(C)C | 27.1 |
| CC(=O)OCNC(=O)C([NH])N(C)C | CC(=O)OCNC(=O)C([NH-])N(C)C | 40.6 |
| [CH2]C(=O)OCNC(=O)C(N)OC(F)(F)F | [CH2-]C(=O)OCNC(=O)C(N)OC(F)(F)F | 54.6 |
| CC(=O)OC[N]C(=O)C(N)OC(F)(F)F | CC(=O)OC[N-]C(=O)C(N)OC(F)(F)F | 83.9 |
| CC(=O)OCNC(=O)[C](N)OC(F)(F)F | CC(=O)OCNC(=O)[C-](N)OC(F)(F)F | 43.0 |
| [CH2]C(=O)OCNC(=O)C(N)S | [CH2-]C(=O)OCNC(=O)C(N)S | 51.1 |
| CC(=O)OC[N]C(=O)C(N)S | CC(=O)OC[N-]C(=O)C(N)S | 77.2 |
| CC(=O)OCNC(=O)[C](N)S | CC(=O)OCNC(=O)[C-](N)S | 36.2 |
| CC(=O)OCNC(=O)C(N)[S] | CC(=O)OCNC(=O)C(N)[S-] | 65.8 |
| [CH2]C(=O)OCNC(=O)C(N)S(C)(=O)=O | [CH2-]C(=O)OCNC(=O)C(N)S(C)(=O)=O | 59.2 |
| CC(=O)OC[N]C(=O)C(N)S(C)(=O)=O | CC(=O)OC[N-]C(=O)C(N)S(C)(=O)=O | 89.9 |
| CC(=O)OCNC(=O)[C](N)S(C)(=O)=O | CC(=O)OCNC(=O)[C-](N)S(C)(=O)=O | 51.8 |
| [CH2]S(=O)(=O)C(N)C(=O)NCOC(C)=O | [CH2-]S(=O)(=O)C(N)C(=O)NCOC(C)=O | 66.5 |
| [CH2]C(=O)OCNC(=O)C(N)[N+](=O)[O-] | [CH2-]C(=O)OCNC(=O)C(N)[N+](=O)[O-] | 55.5 |
| CC(=O)OC[N]C(=O)C(N)[N+](=O)[O-] | CC(=O)OC[N-]C(=O)C(N)[N+](=O)[O-] | 86.1 |